Isomers, calculated (isolated molecules, 298.15 K)

C12H12N4OS (±0.8 kcal/mol):

isomer: ΔH relative to the lowest isomer listed (kcal/mol)
O=C(Nc1ncc[nH]1)[C@]1(S)CCc2ccncc21: 0.0
O=C(Nc1ncsn1)c1ccc2c(c1)CCNC2: 7.9
CN/C(=N/c1cccc(C(N)=O)c1)c1cncs1: 8.7
NCn1ncc(/N=C/c2ccc(C=O)cc2)c1S: 41.7
Cc1cc([C@H](O)[C@H](C)c2cnncn2)sc1C#N: 48.7
CCO[C@H](c1cn[nH]c1)c1ccc2nnsc2c1: 51.3
CCc1c[nH]nc1C(=O)S/C=C/c1ccnnc1: 59.1
C#Cn1nc(Nc2sncc2C=C)c(C)c1CO: 97.4

C10H18N2S2 (±0.2 kcal/mol):

C1CC[C@H]2SC[C@H]3NCN[C@H]3[C@@H]2SC1: 0.0
C1CC[C@H]2SC[C@H]3NCN[C@@H]3[C@H]2SC1: 3.0
C1CC[C@H]2SC[C@@H]3NCN[C@H]3[C@H]2SC1: 3.9
C1CC[C@H]2SC[C@H]3NCN[C@H]3[C@H]2SC1: 4.1

C6H11ClO2 (±0.19 kcal/mol):

OC[C@H]1CCC[C@H](Cl)O1: 0.0
OC[C@H]1CCC[C@@H](Cl)O1: 2.2

C14H24N4OSSi (±0.3 kcal/mol):

C[Si](C)(C)[C@H]1N[C@H]2SCCC[C@H]2[C@@H]1OCc1cncnn1: 0.0
C[Si](C)(C)[C@H]1N[C@H]2SCCC[C@@H]2[C@@H]1OCc1cncnn1: 0.6
C[Si](C)(C)[C@H]1N[C@H]2SCCC[C@H]2[C@H]1OCc1cncnn1: 0.6
C[Si](C)(C)[C@H]1N[C@H]2SCCC[C@@H]2[C@H]1OCc1cncnn1: 1.1

C10H15NO2 (±0.2 kcal/mol):

CC(=O)NC/C=C\C(=O)CC1CC1: 0.0
CC(=O)NC/C=C/C(=O)CC1CC1: 0.3

C10H18O (±0.5 kcal/mol):

CC(C)[C@H]1C[C@@H](C)CCC1=O: 0.0
C=CC[C@H](C=O)CC(C)(C)C: 25.3
CC[C@@H]1CC[C@@H]([C@H]2CO2)CC1: 28.7
CCOC[C@]12CCCC[C@H]1C2: 33.9
COC/C=C/C=C/C(C)(C)C: 41.0
C=C[C@H](CC)OC/C=C/CC: 44.9
C#CC[C@H](CO)CC(C)(C)C: 49.1
COC/C=C(/C(C)C)C1CC1: 54.9